Computed geometry and vibrations (isolated molecules, Å, at the energy minimum):

C=C(C)CBc1ccc(N)cc1, C10H14BN

Vibrational wavenumbers, cm⁻¹: 17, 41, 61, 98, 157, 199, 215, 303, 320, 343, 391, 404, 415, 427, 487, 503, 511, 555, 647, 685, 725, 734, 804, 827, 832, 835, 859, 895, 917, 972, 986, 988, 992, 1027, 1032, 1064, 1081, 1114, 1145, 1150, 1201, 1207, 1298, 1312, 1324, 1336, 1361, 1410, 1447, 1459, 1470, 1488, 1502, 1554, 1611, 1645, 1669, 1692, 2570, 3029, 3037, 3091, 3098, 3126, 3139, 3167, 3167, 3184, 3187, 3228, 3581, 3690
Zero-point energy: 137.3 kcal/mol
Entropy at 298.15 K (vibrations below 60 cm^-1 counted as 60): 458.4 J/(mol K)
Rotational constants (GHz): 2.672, 0.389, 0.368

26
C=C(C)CBc1ccc(N)cc1 C10H14BN
H 0.93 -1.94 3.37
H -0.27 -3.21 3.49
H 0.05 -2.77 -0.58
C 0.82 2.78 -1.17
H -1.63 1.32 -3.00
C 0.78 1.94 -0.07
C -0.99 -1.32 1.46
H -1.53 -1.28 2.41
C -0.95 1.49 -2.18
H 0.68 0.24 2.14
H -1.68 -0.16 -1.05
H 1.51 3.61 -1.21
N -0.06 3.42 -3.33
C 0.44 -3.06 0.39
H 0.79 3.94 -3.48
C -0.05 2.56 -2.24
H 1.47 2.12 0.75
B -0.10 -0.04 1.27
H -0.45 3.04 -4.18
C 0.53 -2.82 2.86
H 1.17 -3.85 0.43
H -1.71 -1.48 0.66
C 0.01 -2.46 1.51
C -0.97 0.66 -1.07
C -0.11 0.86 0.02
H 1.32 -3.58 2.80

CON1CCN=N1, C3H7N3O

Vibrational wavenumbers, cm⁻¹: 75, 146, 199, 292, 371, 447, 588, 624, 724, 859, 891, 924, 1000, 1012, 1086, 1099, 1168, 1186, 1196, 1234, 1256, 1319, 1343, 1465, 1488, 1490, 1513, 1520, 1578, 3039, 3046, 3069, 3119, 3153, 3155, 3159
Zero-point energy: 71.2 kcal/mol
Entropy at 298.15 K (vibrations below 60 cm^-1 counted as 60): 339.9 J/(mol K)
Rotational constants (GHz): 7.063, 2.012, 1.687

14
CON1CCN=N1 C3H7N3O
N -0.17 -0.10 0.14
C -2.34 0.61 0.41
H -2.25 0.61 1.49
H -3.01 1.41 0.09
C 0.81 -0.25 -0.93
H 1.99 -1.77 0.08
H 0.48 -0.98 -1.65
O -1.09 0.91 -0.20
H 2.97 -0.40 -0.48
C 2.00 -0.70 -0.10
N 0.57 0.32 1.29
H -2.71 -0.35 0.06
N 1.75 -0.03 1.21
H 0.98 0.72 -1.41

CN(C)[C@@H](CO)c1nnn[nH]1, C5H11N5O

Vibrational wavenumbers, cm⁻¹: 52, 76, 112, 147, 175, 229, 250, 295, 331, 359, 391, 409, 478, 572, 637, 688, 760, 782, 794, 869, 951, 1002, 1015, 1058, 1068, 1071, 1083, 1101, 1110, 1123, 1179, 1222, 1234, 1263, 1297, 1311, 1334, 1356, 1392, 1444, 1449, 1468, 1481, 1498, 1500, 1512, 1519, 1537, 1589, 2972, 2987, 2989, 3054, 3100, 3102, 3115, 3142, 3146, 3619, 3700
Zero-point energy: 115.1 kcal/mol
Entropy at 298.15 K (vibrations below 60 cm^-1 counted as 60): 423.2 J/(mol K)
Rotational constants (GHz): 1.867, 0.884, 0.700

22
CN(C)[C@@H](CO)c1nnn[nH]1 C5H11N5O
H -0.89 2.60 -0.74
H -1.65 1.75 0.61
C -0.75 1.81 -0.01
C -1.56 0.31 -1.66
N -0.47 0.57 -0.72
N 1.93 -0.19 1.30
H -0.38 -2.14 -1.31
N 0.21 0.08 2.56
N 1.36 0.30 3.26
O 1.50 -1.27 -1.25
C -0.30 -0.58 0.19
C 0.33 -1.73 -0.60
H -1.35 -0.57 -2.27
C 0.59 -0.23 1.34
H -1.66 1.16 -2.32
H 1.25 -0.41 -1.62
H -2.52 0.15 -1.14
H 0.09 2.08 0.63
N 2.39 0.14 2.51
H 0.63 -2.53 0.08
H -1.26 -0.89 0.62
H 2.52 -0.43 0.52

CS/C=C\C=C\c1ccco1, C9H10OS

Vibrational wavenumbers, cm⁻¹: 25, 44, 56, 104, 155, 167, 172, 231, 310, 318, 435, 468, 604, 611, 674, 726, 742, 746, 773, 786, 808, 867, 878, 899, 934, 948, 977, 993, 1002, 1032, 1097, 1119, 1187, 1205, 1246, 1294, 1299, 1324, 1356, 1388, 1428, 1478, 1492, 1521, 1584, 1634, 1678, 3050, 3141, 3152, 3155, 3168, 3175, 3178, 3256, 3268, 3292
Zero-point energy: 103.9 kcal/mol
Entropy at 298.15 K (vibrations below 60 cm^-1 counted as 60): 448.0 J/(mol K)
Rotational constants (GHz): 3.086, 0.336, 0.305

21
CS/C=C\C=C\c1ccco1 C9H10OS
H 2.15 3.58 1.09
C 1.60 3.32 0.21
H 1.80 5.09 -1.17
C 0.77 0.98 0.82
H -0.97 -4.81 -0.60
H 0.45 -1.25 2.27
O 0.35 2.16 -1.23
C 0.66 3.36 -1.81
H 0.26 3.52 -2.79
S -1.77 -2.54 -0.41
H 1.24 1.03 1.79
H -0.40 -0.14 -0.51
C -0.06 -1.27 1.32
C -0.79 -2.37 1.02
H -2.60 -4.57 -1.26
H -2.37 -4.69 0.49
C 1.42 4.11 -0.97
H -0.83 -3.19 1.72
C 0.07 -0.12 0.46
C 0.94 2.15 -0.00
C -1.93 -4.34 -0.44

CC(=O)CC(=O)OC(=O)CC(C)C, C9H14O4

Vibrational wavenumbers, cm⁻¹: 25, 54, 65, 80, 85, 108, 135, 143, 180, 234, 244, 262, 296, 324, 370, 399, 414, 434, 471, 542, 549, 636, 671, 720, 826, 847, 852, 893, 914, 940, 962, 985, 993, 998, 1052, 1116, 1150, 1157, 1202, 1205, 1224, 1256, 1282, 1317, 1354, 1378, 1383, 1400, 1412, 1430, 1448, 1474, 1475, 1486, 1495, 1502, 1513, 1520, 1779, 1812, 1843, 3028, 3030, 3046, 3052, 3058, 3074, 3102, 3106, 3116, 3118, 3119, 3120, 3138, 3168
Zero-point energy: 139.5 kcal/mol
Entropy at 298.15 K (vibrations below 60 cm^-1 counted as 60): 509.5 J/(mol K)
Rotational constants (GHz): 1.209, 0.521, 0.451

27
CC(=O)CC(=O)OC(=O)CC(C)C C9H14O4
O 0.13 -1.60 0.10
C -0.87 -0.66 0.10
H -0.71 -0.11 4.19
H 0.48 1.19 4.17
C -0.37 0.76 3.64
H -1.17 1.50 3.64
H -0.95 0.69 -3.45
C 0.76 -0.11 -2.52
C 0.12 0.61 -3.66
H -1.49 -1.13 2.05
C -1.17 -0.24 1.51
H 1.35 2.09 1.98
H 0.87 1.36 0.45
H -0.65 -1.73 -2.61
H 1.00 -2.15 -3.09
C 0.41 -1.59 -2.38
O -1.41 -0.25 -0.89
H 0.23 0.05 -4.59
C 0.52 1.62 1.45
O 1.54 0.41 -1.75
H -2.01 0.46 1.46
H 0.83 -0.34 2.25
H -0.27 2.36 1.36
C 0.74 -2.14 -1.02
H 0.55 1.60 -3.77
C 0.03 0.40 2.21
O 1.51 -3.02 -0.84

[SiH3][C@@H]1N[C@@H]1c1ccco1, C6H9NOSi

Vibrational wavenumbers, cm⁻¹: 31, 80, 84, 168, 216, 244, 385, 476, 574, 610, 634, 657, 697, 746, 780, 830, 853, 882, 896, 933, 936, 941, 963, 967, 968, 1024, 1063, 1105, 1155, 1164, 1195, 1229, 1250, 1262, 1368, 1402, 1457, 1552, 1655, 2249, 2254, 2283, 3114, 3142, 3261, 3278, 3293, 3521
Zero-point energy: 85.5 kcal/mol
Entropy at 298.15 K (vibrations below 60 cm^-1 counted as 60): 395.7 J/(mol K)
Rotational constants (GHz): 2.543, 0.958, 0.860

18
[SiH3][C@@H]1N[C@@H]1c1ccco1 C6H9NOSi
H -1.31 0.32 -2.67
H 0.94 0.82 -2.63
O 0.81 -1.56 0.71
H 2.41 2.13 -0.33
C -0.10 -0.51 -1.26
H -2.18 -0.25 0.87
H 0.53 3.47 -0.99
C 0.47 -1.81 2.00
H 1.20 -2.33 2.59
C 0.42 0.83 -1.67
N -1.03 0.51 -1.72
H 0.31 1.93 0.85
C -0.77 -1.33 2.27
H 0.13 -1.33 -1.95
H -1.29 -1.39 3.21
Si 0.94 2.15 -0.46
C -1.24 -0.74 1.05
C -0.25 -0.91 0.14